Bond strengths of C=C(C)C(=N)CC#CC, calculated (gas phase, 298.15 K, ±0.02 eV)

bond,radicals formed,bond dissociation enthalpy (eV)
C-C,C=[C]C(=N)CC#CC + [CH3],4.263
C-C,C=[C]C + CC#CC[C]=N,4.424
C-C,C=C(C)[C]=N + [CH2]C#CC,3.360
C-C,[CH2]C(=N)C(=C)C + [C]#CC,5.084
C-C,[C]#CCC(=N)C(=C)C + [CH3],5.470
C-H,[CH]=C(C)C(=N)CC#CC + [H],4.808
C-H,[CH2]C(=C)C(=N)CC#CC + [H],3.919
N-H,C=C(C)C(=[N])CC#CC + [H],4.039
C-H,C=C(C)C(=N)[CH]C#CC + [H],3.632
C-H,[CH2]C#CCC(=N)C(=C)C + [H],3.958